A relaxed molecule: calculated positions (nm); atoms in the order of the SMILES, hydrogens last

**COC(=O)c1ccc([SiH3])[nH]1**

Double bond: C3=O4
Aromatic bonds: C5:C6, C5:N10, C6:C7, C7:C8, C8:N10

{"atoms": ["C", "O", "C", "O", "C", "C", "C", "C", "Si", "N", "H", "H", "H", "H", "H", "H", "H", "H", "H"],
 "positions": [[0.0588, -0.0478, -0.3846], [-0.0128, -0.0358, -0.2613], [0.0651, -0.0174, -0.154], [0.186, -0.0113, -0.1581], [-0.0117, -0.0056, -0.0307], [-0.1469, -0.0084, -0.0028], [-0.1598, 0.01, 0.1364], [-0.0325, 0.0235, 0.1909], [0.0147, 0.0497, 0.368], [0.0554, 0.0136, 0.0865], [0.1163, 0.0423, -0.4038], [-0.017, -0.062, -0.4608], [0.1261, -0.1331, -0.381], [-0.2252, -0.0218, -0.0752], [-0.2516, 0.0134, 0.1927], [0.1008, 0.1688, 0.3817], [-0.11, 0.0683, 0.4439], [0.0887, -0.0664, 0.4213], [0.1557, 0.0197, 0.0905]]}